Electron affinities of radicals (computed, isolated molecules, 298.15 K, machine-learned potential, ±2 kJ/mol)

| radical | anion | electron affinity (kJ/mol) |
| --- | --- | --- |
| CC(=O)OCNC(=O)[C](N)OC(C)=O | CC(=O)OCNC(=O)[C-](N)OC(C)=O | 137.1 |
| [CH2]C(=O)OC(N)C(=O)NCOC(C)=O | [CH2-]C(=O)OC(N)C(=O)NCOC(C)=O | 226.0 |
| CN(C)c1ncc([S])cn1 | CN(C)c1ncc([S-])cn1 | 227.5 |
| [CH2]C(=O)OCNC(=O)C(N)OC(C)=O | [CH2-]C(=O)OCNC(=O)C(N)OC(C)=O | 234.9 |
| [O]CCC=Cc1cccc(-c2ccccc2)c1 | [O-]CCC=Cc1cccc(-c2ccccc2)c1 | 236.7 |
| CC(=O)OC[N]C(=O)C(N)OC(C)=O | CC(=O)OC[N-]C(=O)C(N)OC(C)=O | 323.0 |